Calculated positions (Å), a relaxed molecule. Atoms in no particular order

atom x y z
H1 -1.36 0.22 -3.90
S2 0.36 -0.66 -2.59
C3 -1.08 -0.18 0.99
H4 1.74 0.39 4.45
C5 -0.33 0.50 -3.71
H6 0.07 -0.01 4.67
H7 -1.49 0.07 3.01
H8 0.89 -0.16 -0.02
N9 0.81 0.29 4.07
O10 0.16 -1.98 -3.09
H11 0.27 0.43 -4.62
O12 1.68 -0.23 -2.23
N13 -0.72 -0.48 -1.31
O14 1.61 0.56 1.98
H15 -2.13 -0.35 0.76
C16 0.68 0.32 2.72
H17 -0.25 1.49 -3.28
C18 -0.19 -0.27 -0.16
C19 -0.72 0.06 2.26

Bonds of each atom but hydrogen, with their lengths:
S2: C5 1.75, O10 1.43, O12 1.43, N13 1.68
C3: H15 1.09, C18 1.46, C19 1.34
C5: H1 1.08, S2 1.75, H11 1.09, H17 1.08
N9: H4 1.01, H6 1.00, C16 1.36
O10: S2 1.43
O12: S2 1.43
N13: S2 1.68, C18 1.28
O14: C16 1.21
C16: N9 1.36, O14 1.21, C19 1.50
C18: C3 1.46, H8 1.09, N13 1.28
C19: C3 1.34, H7 1.07, C16 1.50

Double bonds: S2=O10, S2=O12, C3=C19, N13=C18, O14=C16

SMILES: CS(=O)(=O)/N=C/C=C\C(N)=O

Atoms in the order of the SMILES: C5, S2, O12, O10, N13, C18, C3, C19, C16, N9, O14